Bond dissociation enthalpy by substituent (calculated, gas phase, 298.15 K, machine-learned potential, ±3 kJ/mol)

substituent: molecule | product | bond dissociation enthalpy (kJ/mol)
vinyl: C=CN1CCN([N+](=O)[O-])CC1 | C=CN1[CH]CN([N+](=O)[O-])CC1 + [H] | 389
H: O=[N+]([O-])N1CCNCC1 | O=[N+]([O-])N1C[CH]NCC1 + [H] | 390
dimethylamino: CN(C)N1CCN([N+](=O)[O-])CC1 | CN(C)N1[CH]CN([N+](=O)[O-])CC1 + [H] | 390
acetyl: CC(=O)N1CCN([N+](=O)[O-])CC1 | CC(=O)N1[CH]CN([N+](=O)[O-])CC1 + [H] | 390
methylthio: CSN1CCN([N+](=O)[O-])CC1 | CSN1[CH]CN([N+](=O)[O-])CC1 + [H] | 393
carbamoyl: NC(=O)N1CCN([N+](=O)[O-])CC1 | NC(=O)N1[CH]CN([N+](=O)[O-])CC1 + [H] | 393
methoxycarbonyl: COC(=O)N1CCN([N+](=O)[O-])CC1 | COC(=O)N1[CH]CN([N+](=O)[O-])CC1 + [H] | 395
ethynyl: C#CN1CCN([N+](=O)[O-])CC1 | C#CN1[CH]CN([N+](=O)[O-])CC1 + [H] | 396
mercapto: O=[N+]([O-])N1CCN(S)CC1 | O=[N+]([O-])N1C[CH]N(S)CC1 + [H] | 397
isopropyl: CC(C)N1CCN([N+](=O)[O-])CC1 | CC(C)N1[CH]CN([N+](=O)[O-])CC1 + [H] | 398
methylsulfonyl: CS(=O)(=O)N1CCN([N+](=O)[O-])CC1 | CS(=O)(=O)N1[CH]CN([N+](=O)[O-])CC1 + [H] | 400
methoxy: CON1CCN([N+](=O)[O-])CC1 | CON1[CH]CN([N+](=O)[O-])CC1 + [H] | 403

formyl: NC(C=O)C(=O)OCCc1ccccc1 | N[CH]C=O + O=[C]OCCc1ccccc1 | 283
vinyl: C=CC(N)C(=O)OCCc1ccccc1 | C=C[CH]N + O=[C]OCCc1ccccc1 | 297
carboxy: NC(C(=O)O)C(=O)OCCc1ccccc1 | N[CH]C(=O)O + O=[C]OCCc1ccccc1 | 301
ethynyl: C#CC(N)C(=O)OCCc1ccccc1 | C#C[CH]N + O=[C]OCCc1ccccc1 | 304
nitro: NC(C(=O)OCCc1ccccc1)[N+](=O)[O-] | N[CH][N+](=O)[O-] + O=[C]OCCc1ccccc1 | 312
carbamoyl: NC(=O)C(N)C(=O)OCCc1ccccc1 | N[CH]C(N)=O + O=[C]OCCc1ccccc1 | 315
dimethylamino: CN(C)C(N)C(=O)OCCc1ccccc1 | CN(C)[CH]N + O=[C]OCCc1ccccc1 | 354
acetamido: CC(=O)NC(N)C(=O)OCCc1ccccc1 | CC(=O)N[CH]N + O=[C]OCCc1ccccc1 | 361
ethyl: CCC(N)C(=O)OCCc1ccccc1 | CC[CH]N + O=[C]OCCc1ccccc1 | 364
tert-butyl: CC(C)(C)C(N)C(=O)OCCc1ccccc1 | CC(C)(C)[CH]N + O=[C]OCCc1ccccc1 | 365
hydroxymethyl: NC(CO)C(=O)OCCc1ccccc1 | N[CH]CO + O=[C]OCCc1ccccc1 | 367
acetoxy: CC(=O)OC(N)C(=O)OCCc1ccccc1 | CC(=O)O[CH]N + O=[C]OCCc1ccccc1 | 370

methylthio: CSc1ccc2cc(C3CC3)oc2c1 | CSc1[c]cc2cc(C3CC3)oc2c1 + [H] | 470
cyclopropyl: c1cc2cc(C3CC3)oc2cc1C1CC1 | [c]1cc2cc(C3CC3)oc2cc1C1CC1 + [H] | 471
vinyl: C=Cc1ccc2cc(C3CC3)oc2c1 | C=Cc1[c]cc2cc(C3CC3)oc2c1 + [H] | 471
methyl: Cc1ccc2cc(C3CC3)oc2c1 | Cc1[c]cc2cc(C3CC3)oc2c1 + [H] | 473
acetyl: CC(=O)c1ccc2cc(C3CC3)oc2c1 | CC(=O)c1[c]cc2cc(C3CC3)oc2c1 + [H] | 473
hydroxymethyl: OCc1ccc2cc(C3CC3)oc2c1 | OCc1[c]cc2cc(C3CC3)oc2c1 + [H] | 476
mercapto: Sc1ccc2cc(C3CC3)oc2c1 | Sc1[c]cc2cc(C3CC3)oc2c1 + [H] | 476
hydroxy: Oc1ccc2cc(C3CC3)oc2c1 | Oc1[c]cc2cc(C3CC3)oc2c1 + [H] | 478
acetoxy: CC(=O)Oc1ccc2cc(C3CC3)oc2c1 | CC(=O)Oc1[c]cc2cc(C3CC3)oc2c1 + [H] | 478
cyano: N#Cc1ccc2cc(C3CC3)oc2c1 | N#Cc1[c]cc2cc(C3CC3)oc2c1 + [H] | 481
fluoro: Fc1ccc2cc(C3CC3)oc2c1 | Fc1[c]cc2cc(C3CC3)oc2c1 + [H] | 484
nitro: O=[N+]([O-])c1ccc2cc(C3CC3)oc2c1 | O=[N+]([O-])c1[c]cc2cc(C3CC3)oc2c1 + [H] | 484